Calculated vibrations (isolated molecules, harmonic):

FC(F)(F)OCOC(=S)CS, C4H5F3O2S2:

Vibrational wavenumbers, cm⁻¹: 25, 36, 48, 62, 117, 165, 196, 249, 340, 345, 392, 444, 512, 564, 607, 617, 655, 698, 722, 764, 807, 864, 986, 1061, 1094, 1136, 1177, 1210, 1225, 1263, 1278, 1313, 1335, 1366, 1466, 1467, 1512, 2701, 3090, 3115, 3170, 3189
Zero-point energy: 2.689 eV
Entropy at 298.15 K (vibrations below 60 cm^-1 counted as 60): 457.0 J/(mol K)
Rotational constants (GHz): 1.651, 0.382, 0.346

C=C[C@H](CC)S/C=C/C(C)=O, C9H14OS:

Vibrational wavenumbers, cm⁻¹: 28, 37, 58, 97, 102, 113, 120, 172, 214, 218, 239, 278, 308, 316, 384, 436, 467, 565, 598, 651, 782, 798, 806, 847, 899, 912, 944, 960, 976, 987, 1016, 1034, 1044, 1086, 1132, 1183, 1190, 1239, 1267, 1283, 1318, 1327, 1346, 1375, 1394, 1419, 1462, 1474, 1484, 1498, 1505, 1514, 1614, 1686, 1742, 3035, 3041, 3042, 3058, 3081, 3110, 3118, 3127, 3143, 3152, 3163, 3166, 3174, 3240
Zero-point energy: 5.678 eV
Entropy at 298.15 K (vibrations below 60 cm^-1 counted as 60): 493.8 J/(mol K)
Rotational constants (GHz): 2.119, 0.394, 0.346

C=C[C@H](CC)S/C=C\C(C)=O, C9H14OS:

Vibrational wavenumbers, cm⁻¹: 33, 42, 74, 84, 100, 104, 176, 219, 226, 247, 289, 298, 317, 333, 383, 463, 510, 574, 642, 676, 729, 746, 782, 801, 834, 900, 942, 960, 973, 1018, 1020, 1035, 1047, 1086, 1132, 1183, 1204, 1238, 1283, 1290, 1317, 1345, 1373, 1383, 1404, 1420, 1462, 1473, 1486, 1497, 1506, 1513, 1611, 1686, 1721, 3035, 3038, 3042, 3054, 3081, 3109, 3117, 3127, 3142, 3152, 3158, 3159, 3186, 3238
Zero-point energy: 5.692 eV
Entropy at 298.15 K (vibrations below 60 cm^-1 counted as 60): 484.3 J/(mol K)
Rotational constants (GHz): 2.143, 0.418, 0.363

C[C@H](c1n[nH]c(CCO)n1)c1nc(B(O)OCF)nn1C(F)(F)F, C10H13BF4N6O3:

Vibrational wavenumbers, cm⁻¹: 13, 17, 24, 33, 40, 47, 60, 87, 96, 104, 111, 135, 141, 167, 210, 218, 230, 249, 251, 290, 302, 329, 343, 354, 412, 428, 437, 484, 504, 531, 534, 564, 586, 594, 607, 624, 633, 647, 649, 689, 724, 752, 770, 776, 804, 814, 881, 953, 975, 1000, 1033, 1036, 1063, 1068, 1078, 1082, 1103, 1107, 1122, 1156, 1169, 1184, 1200, 1214, 1229, 1233, 1254, 1272, 1287, 1309, 1316, 1332, 1356, 1374, 1382, 1401, 1404, 1417, 1428, 1438, 1458, 1460, 1481, 1486, 1497, 1504, 1515, 1517, 1552, 1557, 1568, 1593, 3014, 3045, 3058, 3093, 3094, 3096, 3109, 3143, 3150, 3166, 3670, 3732, 3841
Zero-point energy: 7.356 eV
Entropy at 298.15 K (vibrations below 60 cm^-1 counted as 60): 668.4 J/(mol K)
Rotational constants (GHz): 0.302, 0.163, 0.140